# Computed binding of pairs of molecules (gas phase, best geometry found, against the relaxed molecules far apart, from a machine-learned potential, ±0.4 kJ/mol)

{"pair": "N=CCCF with methanethiol (CS)", "interaction_energy_kj_per_mol": -15.8, "closest_contact": "H···H 2.56 Å"}

17
N=CCCF and CS, interaction energy -15.8 kJ/mol
N 0.18 1.67 -0.70
C -0.78 1.05 -1.26
C -0.67 -0.38 -1.65
C 0.68 -0.98 -1.34
F 0.70 -2.29 -1.79
H -0.08 2.63 -0.51
H -1.74 1.54 -1.49
H -1.45 -0.95 -1.13
H -0.88 -0.48 -2.72
H 0.88 -0.98 -0.28
H 1.48 -0.44 -1.85
C 0.73 0.13 2.37
S -1.03 -0.13 2.06
H 0.89 0.62 3.33
H 1.08 0.78 1.57
H 1.28 -0.81 2.33
H -1.26 -0.98 3.07